Calculated reaction thermochemistry (gas phase, 298.15 K, from a machine-learned potential, ±0.03 eV)

reaction: ΔH (eV), Gibbs energy of reaction (eV)
COCC#CCC=O + methanol (CO) = COCC#CCC(O)OC: -0.608, -0.025
COCC#CCC=O + hydroxylamine (NO) = COCC#CCC=NO + water (O): -0.559, -0.482
COCC#CCC=O + methane (C) = CC#CCC=O + dimethyl ether (COC): 0.087, -0.001
COCC#CCC=O + methylamine (CN) = CN=CCC#CCOC + water (O): -0.236, -0.163
COCC#CCC=O + water (O) = COCC#CCC(O)O: -0.415, 0.111
COCC#CCC=O + methane (C) = formaldehyde (C=O) + CCC#CCOC: 0.387, 0.346
COCC#CCC=O + chlorine (ClCl) = COC(Cl)C#CCC=O + hydrogen chloride (Cl): -1.330, -1.283
COCC#CCC=O + hydrogen cyanide (C#N) = COCC#CCC(O)C#N: -0.670, -0.154
COCC#CCCN + methane (C) = C#CCCN + CCOC: 0.145, 0.079
COCC#CCCN + chlorine (ClCl) = COCC#CCC(N)Cl + hydrogen chloride (Cl): -1.550, -1.503
COCC#CCCN + methane (C) = CC#CCCN + dimethyl ether (COC): 0.108, 0.018
COCC#CCCN + hydrogen ([H][H]) = COCC=CCCN: -1.729, -1.330
COCC#CCCN + chlorine (ClCl) = COC(Cl)C#CCCN + hydrogen chloride (Cl): -1.307, -1.298
CS(=O)(=O)CC#CCF + methane (C) = fluoromethylacetylene (C#CCF) + CCS(C)(=O)=O: 0.177, 0.112
CS(=O)(=O)CC#CCF + methane (C) = CC#CCF + dimethyl sulfone (CS(C)(=O)=O): -0.008, -0.099
CS(=O)(=O)CC#CCF + chlorine (ClCl) = CS(=O)(=O)CC#CC(F)Cl + hydrogen chloride (Cl): -1.179, -1.137
CS(=O)(=O)CC#CCF + chlorine (ClCl) = O=S(=O)(CCl)CC#CCF + hydrogen chloride (Cl): -0.988, -0.952
CS(=O)(=O)CC#CCF + hydrogen ([H][H]) = CS(=O)(=O)CC=CCF: -1.914, -1.506
CS(=O)(=O)CC#CCN + hydrogen ([H][H]) = CS(=O)(=O)CC=CCN: -1.827, -1.418
CS(=O)(=O)CC#CCN + methane (C) = CC#CCN + dimethyl sulfone (CS(C)(=O)=O): 0.028, -0.062
CS(=O)(=O)CC#CCN + methane (C) = aminomethylacetylene (C#CCN) + CCS(C)(=O)=O: 0.174, 0.109
CS(=O)(=O)CC#CCN + chlorine (ClCl) = CS(=O)(=O)CC#CC(N)Cl + hydrogen chloride (Cl): -1.368, -1.318
CS(=O)(=O)CC#CCN + chlorine (ClCl) = CS(=O)(=O)C(Cl)C#CCN + hydrogen chloride (Cl): -0.987, -0.961
CSCC#CCC(C)=O + methane (C) = C#CCSC + 2-butanone (CCC(C)=O): 0.233, 0.138
CSCC#CCC(C)=O + chlorine (ClCl) = CSC(Cl)C#CCC(C)=O + hydrogen chloride (Cl): -1.139, -1.112
CSCC#CCC(C)=O + hydrogen cyanide (C#N) = CSCC#CCC(C)(O)C#N: -0.586, -0.053
CSCC#CCC(C)=O + hydrogen ([H][H]) = CSCC=CCC(C)=O: -1.804, -1.402
CSCC#CCC(C)=O + hydrogen ([H][H]) = CSCC#CCC(C)O: -0.710, -0.305
CSCC#CCC(C)=O + methane (C) = ethane (CC) + CSCC#CCC=O: 0.462, 0.417
CSCC#CCC(C)=O + water (O) = CSCC#CCC(C)(O)O: -0.344, 0.200
CSCC#CCC(C)=O + methylamine (CN) = CN=C(C)CC#CCSC + water (O): -0.018, 0.026
CSCC#CCC(C)C + methane (C) = CC#CCSC + isobutane (CC(C)C): 0.136, 0.036
CSCC#CCC(C)C + hydrogen ([H][H]) = CSCC=CCC(C)C: -1.733, -1.343
CSCC#CCC(C)C + hydrogen peroxide (OO) = CC(C)CC#CCS(C)=O + water (O): -2.302, -2.232
CSCC#CCC(C)C + chlorine (ClCl) = CSCC#CCC(C)(C)Cl + hydrogen chloride (Cl): -1.451, -1.404
CSCC#CCC(C)C + chlorine (ClCl) = CSCC#CC(Cl)C(C)C + hydrogen chloride (Cl): -1.219, -1.187
CSCC#CCC(C)C + methane (C) = ethane (CC) + CCCC#CCSC: 0.203, 0.151
CSCC#CCC1CC1 + hydrogen ([H][H]) = CCCCC#CCSC: -1.581, -1.232
CSCC#CCC1CC1 + chlorine (ClCl) = ClCSCC#CCC1CC1 + hydrogen chloride (Cl): -1.213, -1.172
CSCC#CCC1CC1 + hydrogen peroxide (OO) = CS(=O)CC#CCC1CC1 + water (O): -2.313, -2.233
CSCC#CCC1CC1 + hydrogen ([H][H]) = CSCC#CCC(C)C: -1.669, -1.323
CSCC#CCC1CC1 + hydrogen ([H][H]) = CSCC=CCC1CC1: -1.761, -1.366
CSCC#CCC1CC1 + methane (C) = CC#CCSC + methylcyclopropane (CC1CC1): 0.119, -0.007
CSCC#CCC1CC1 + chlorine (ClCl) = CSCC#CCC1CC1Cl + hydrogen chloride (Cl): -1.222, -1.195
CSCC#CCC1CC1 + methane (C) = C#CCSC + ethylcyclopropane (CCC1CC1): 0.299, 0.218
CSCC#CCN(C)C + methane (C) = C#CCSC + CCN(C)C: 0.283, 0.204
CSCC#CCN(C)C + hydrogen peroxide (OO) = CN(C)CC#CCS(C)=O + water (O): -2.295, -2.225
CSCC#CCN(C)C + hydrogen ([H][H]) = CSCC=CCN(C)C: -1.788, -1.393
CSCC#CCN(C)C + chlorine (ClCl) = CSCC#CCN(C)CCl + hydrogen chloride (Cl): -1.448, -1.420
CSCC#CCN(C)C + chlorine (ClCl) = CSCC#CC(Cl)N(C)C + hydrogen chloride (Cl): -1.425, -1.400
CSCC#CCN(C)C + methane (C) = CC#CCSC + trimethylamine (CN(C)C): 0.128, 0.035